Geometry and vibrations of CN(C)[C@]1([C@H](O)S(C)(=O)=O)C[C@H]2[C@@H]1CNC[C@@H]2NO, C11H23N3O4S (computed, isolated molecules, Å, at the energy minimum)

Frequencies (harmonic, cm-1): 53, 57, 79, 85, 97, 130, 146, 166, 181, 190, 193, 214, 222, 226, 241, 270, 276, 298, 305, 317, 324, 330, 347, 371, 411, 421, 436, 450, 467, 484, 522, 556, 574, 602, 678, 705, 728, 768, 790, 804, 862, 898, 911, 925, 948, 958, 971, 973, 980, 990, 1035, 1047, 1071, 1088, 1095, 1102, 1115, 1134, 1137, 1139, 1172, 1178, 1182, 1188, 1202, 1218, 1242, 1252, 1275, 1279, 1288, 1294, 1305, 1318, 1344, 1347, 1348, 1360, 1370, 1374, 1392, 1403, 1420, 1427, 1447, 1459, 1467, 1473, 1477, 1484, 1495, 1499, 1502, 1512, 1522, 1533, 1551, 2951, 2951, 2993, 3014, 3053, 3058, 3062, 3064, 3070, 3073, 3076, 3080, 3098, 3114, 3114, 3136, 3142, 3168, 3180, 3442, 3551, 3784, 3844
Zero-point energy: 948 kJ/mol
Entropy at 298.15 K (vibrations below 60 cm^-1 counted as 60): 597.0 J/(mol K)
Rotational constants (GHz): 0.648, 0.216, 0.191

42
C11H23N3O4S
H -1.1020 4.2835 -0.8044
H -1.7963 -0.7300 0.1383
H 0.4830 -2.6041 3.6252
H 0.7567 -1.9709 -3.1478
C -1.0413 3.9432 -1.8340
H 1.3404 1.5123 0.7657
C -0.7265 1.2941 -1.0321
H 2.7107 0.4233 -1.1967
C 0.9832 0.4901 0.6737
H -0.7645 -1.5756 -2.3403
C 2.1914 -0.0233 -2.0409
N 0.9249 -0.5882 -1.6079
H 1.5046 -2.1203 2.2579
C 0.4821 -2.0957 2.6635
H -0.8773 0.8862 1.7343
H -0.8719 -2.8502 -0.2774
C -0.7266 -0.7874 0.3305
H -1.2196 -0.5042 5.5247
C 0.1762 0.1113 -0.5950
H -0.0382 -0.4422 -3.5100
H -0.3650 -3.7347 1.7949
O 1.3127 2.9947 -1.2442
N -0.4769 -2.7315 1.7694
H 0.7685 -2.3236 0.0964
C -0.2115 0.0455 1.5388
C 0.0387 -0.6514 2.8675
H 0.7938 -0.0997 3.4309
O -1.8466 0.9289 -1.7982
O 0.1786 2.1985 -3.3143
H 2.0872 0.7377 -2.8194
H -2.0031 3.5991 -2.2025
O -0.9651 -1.1983 4.9144
S 0.1158 2.6127 -1.9363
H 2.8090 -0.8318 -2.4362
H -1.5334 0.7085 -2.6824
H -1.8451 -1.2324 3.1857
H 1.8205 -0.1993 0.7778
H -1.1121 1.7780 -0.1328
C -0.2799 -2.2434 0.4071
H -0.6418 4.7277 -2.4725
C 0.1745 -1.1610 -2.7050
N -1.2078 -0.5761 3.6337